**Geometry and vibrations of C#C/C=N\C(=O)CC(F)F, C6H5F2NO (computed, isolated molecules, Å, at the energy minimum)**

Harmonic vibrations (cm^-1): 27, 30, 89, 101, 142, 207, 252, 333, 360, 443, 539, 542, 574, 667, 682, 690, 704, 875, 915, 946, 996, 1068, 1098, 1149, 1172, 1243, 1336, 1399, 1409, 1443, 1460, 1666, 1782, 2160, 3070, 3122, 3141, 3158, 3456
Zero-point energy: 63.5 kcal/mol
Entropy at 298.15 K (vibrations below 60 cm^-1 counted as 60): 419.4 J/(mol K)
Rotational constants (GHz): 2.156, 0.861, 0.734

15
C6H5F2NO
C -1.8028 1.3283 -1.7749
C -1.9855 0.3588 -1.0805
C -2.1549 -0.7801 -0.2283
N -1.1945 -1.4433 0.2856
C 0.1343 -1.0826 -0.0102
O 0.7237 -1.5237 -0.9635
C 0.7767 -0.2142 1.0465
C 2.0469 0.4161 0.5423
F 2.6883 1.0199 1.5783
F 1.7464 1.3867 -0.3585
H -1.6325 2.1786 -2.3888
H -3.1684 -1.0890 0.0006
H 0.0921 0.5689 1.3707
H 1.0011 -0.8395 1.9112
H 2.7291 -0.2849 0.0695